Bonds broken and formed (calculated, isolated molecules, 298.15 K, bond dissociation enthalpies in kcal/mol, machine-learned potential, ±0.5 kcal/mol):

CC(C)CNCS + hydrogen fluoride (F) -> FCNCS + propane (CCC): ΔH 7.3 kcal/mol
  broken: C-C in CC(C)CNCS 80.7, F-H in hydrogen fluoride (F) 136.3
  formed: C-F in FCNCS 111.3, C-H in propane (CCC) 98.4

CC(C)CNCc1ccccc1 + hydrogen chloride (Cl) -> ClNCc1ccccc1 + isobutane (CC(C)C): ΔH 24.7 kcal/mol
  broken: N-C in CC(C)CNCc1ccccc1 83.7, Cl-H in hydrogen chloride (Cl) 103.0
  formed: N-Cl in ClNCc1ccccc1 60.2, C-H in isobutane (CC(C)C) 101.8